Effects of one substituent, calculated (gas phase, 298.15 K, ±0.6 kcal/mol)

Bond dissociation enthalpy:

substituent: molecule; product; bond dissociation enthalpy (kcal/mol)
fluoro: COCCCCF; COCC[CH]CF + [H]; 100.3
acetyl: COCCCCC(C)=O; COCC[CH]CC(C)=O + [H]; 99.1
tert-butyl: COCCCCC(C)(C)C; COCC[CH]CC(C)(C)C + [H]; 98.3
bromo: COCCCCBr; COCC[CH]CBr + [H]; 96.2
cyano: COCCCCC#N; COCC[CH]CC#N + [H]; 99.9
nitro: COCCCC[N+](=O)[O-]; COCC[CH]C[N+](=O)[O-] + [H]; 99.8
phenyl: COCCCCc1ccccc1; COCC[CH]Cc1ccccc1 + [H]; 99.4
ethynyl: C#CCCCCOC; C#CC[CH]CCOC + [H]; 100.3
methoxycarbonyl: COCCCCC(=O)OC; COCC[CH]CC(=O)OC + [H]; 100.0
H: CCCCOC; C[CH]CCOC + [H]; 98.8
methyl: CCCCCOC; CC[CH]CCOC + [H]; 99.1
amino: COCCCCN; COCC[CH]CN + [H]; 98.7
azidocarbonyl: COCCCCC(=O)N=[N+]=[N-]; COCC[CH]CC(=O)N=[N+]=[N-] + [H]; 99.5
hydroxy: COCCCCO; COCC[CH]CO + [H]; 98.7
acetoxy: COCCCCOC(C)=O; COCC[CH]COC(C)=O + [H]; 100.0
ethyl: CCCCCCOC; CCC[CH]CCOC + [H]; 98.5
methoxy: COCCCCOC; COC[CH]CCOC + [H]; 100.2
benzyl: COCCCCCc1ccccc1; COCC[CH]CCc1ccccc1 + [H]; 99.4
carbamoyl: COCCCCC(N)=O; COCC[CH]CC(N)=O + [H]; 96.9
dimethoxyphosphoryl: COCCCCP(=O)(OC)OC; COCC[CH]CP(=O)(OC)OC + [H]; 96.4

carbamoyl: CN(C)C(NC(=O)c1ccccc1)C(N)=O; CN(C)C(NC(=O)c1cc[c]cc1)C(N)=O + [H]; 112.8
aminomethyl: CN(C)C(CN)NC(=O)c1ccccc1; CN(C)C(CN)NC(=O)c1cc[c]cc1 + [H]; 112.8
methyl: CC(NC(=O)c1ccccc1)N(C)C; CC(NC(=O)c1cc[c]cc1)N(C)C + [H]; 112.8
tert-butyl: CN(C)C(NC(=O)c1ccccc1)C(C)(C)C; CN(C)C(NC(=O)c1cc[c]cc1)C(C)(C)C + [H]; 112.8
cyano: CN(C)C(C#N)NC(=O)c1ccccc1; CN(C)C(C#N)NC(=O)c1cc[c]cc1 + [H]; 113.0
amino: CN(C)C(N)NC(=O)c1ccccc1; CN(C)C(N)NC(=O)c1cc[c]cc1 + [H]; 112.8
trifluoromethyl: CN(C)C(NC(=O)c1ccccc1)C(F)(F)F; CN(C)C(NC(=O)c1cc[c]cc1)C(F)(F)F + [H]; 113.0
ethynyl: C#CC(NC(=O)c1ccccc1)N(C)C; C#CC(NC(=O)c1cc[c]cc1)N(C)C + [H]; 112.9
vinyl: C=CC(NC(=O)c1ccccc1)N(C)C; C=CC(NC(=O)c1cc[c]cc1)N(C)C + [H]; 112.9
carboxy: CN(C)C(NC(=O)c1ccccc1)C(=O)O; CN(C)C(NC(=O)c1cc[c]cc1)C(=O)O + [H]; 112.9
acetoxy: CC(=O)OC(NC(=O)c1ccccc1)N(C)C; CC(=O)OC(NC(=O)c1cc[c]cc1)N(C)C + [H]; 112.9
H: CN(C)CNC(=O)c1ccccc1; CN(C)CNC(=O)c1cc[c]cc1 + [H]; 112.9
hydroxy: CN(C)C(O)NC(=O)c1ccccc1; CN(C)C(O)NC(=O)c1cc[c]cc1 + [H]; 112.9
cyclopropyl: CN(C)C(NC(=O)c1ccccc1)C1CC1; CN(C)C(NC(=O)c1cc[c]cc1)C1CC1 + [H]; 112.8
nitro: CN(C)C(NC(=O)c1ccccc1)[N+](=O)[O-]; CN(C)C(NC(=O)c1cc[c]cc1)[N+](=O)[O-] + [H]; 113.0
hydroxymethyl: CN(C)C(CO)NC(=O)c1ccccc1; CN(C)C(CO)NC(=O)c1cc[c]cc1 + [H]; 112.9
acetamido: CC(=O)NC(NC(=O)c1ccccc1)N(C)C; CC(=O)NC(NC(=O)c1cc[c]cc1)N(C)C + [H]; 112.7
fluoro: CN(C)C(F)NC(=O)c1ccccc1; CN(C)C(F)NC(=O)c1cc[c]cc1 + [H]; 112.9
methylsulfonyl: CN(C)C(NC(=O)c1ccccc1)S(C)(=O)=O; CN(C)C(NC(=O)c1cc[c]cc1)S(C)(=O)=O + [H]; 112.9
acetyl: CC(=O)C(NC(=O)c1ccccc1)N(C)C; CC(=O)C(NC(=O)c1cc[c]cc1)N(C)C + [H]; 112.8

Proton affinity:

substituent: molecule; product; proton affinity (kcal/mol)
tert-butyl: CC(C)CC(=O)N(C)CC(C)(C)C; CC(C)CC(=[OH+])N(C)CC(C)(C)C; 223.6
hydroxymethyl: CC(C)CC(=O)N(C)CCO; CC(C)CC(=[OH+])N(C)CCO; 225.6
acetyl: CC(=O)CN(C)C(=O)CC(C)C; CC(=O)CN(C)C(=[OH+])CC(C)C; 221.4
carboxymethyl: CC(C)CC(=O)N(C)CCC(=O)O; CC(C)CC(=[OH+])N(C)CCC(=O)O; 224.3
cyano: CC(C)CC(=O)N(C)CC#N; CC(C)CC(=[OH+])N(C)CC#N; 210.6
methylthio: CSCN(C)C(=O)CC(C)C; CSCN(C)C(=[OH+])CC(C)C; 218.8
methyl: CCN(C)C(=O)CC(C)C; CCN(C)C(=[OH+])CC(C)C; 223.1
fluoro: CC(C)CC(=O)N(C)CF; CC(C)CC(=[OH+])N(C)CF; 212.1
dihydroxyboryl: CC(C)CC(=O)N(C)CB(O)O; CC(C)CC(=[OH+])N(C)CB(O)O; 222.1
acetoxy: CC(=O)OCN(C)C(=O)CC(C)C; CC(=O)OCN(C)C(=[OH+])CC(C)C; 223.6
trifluoromethyl: CC(C)CC(=O)N(C)CC(F)(F)F; CC(C)CC(=[OH+])N(C)CC(F)(F)F; 213.4
benzyl: CC(C)CC(=O)N(C)CCc1ccccc1; CC(C)CC(=[OH+])N(C)CCc1ccccc1; 225.7
methylsulfonyl: CC(C)CC(=O)N(C)CS(C)(=O)=O; CC(C)CC(=[OH+])N(C)CS(C)(=O)=O; 213.9
dimethylamino: CC(C)CC(=O)N(C)CN(C)C; CC(C)CC(=[OH+])N(C)CN(C)C; 231.4
ethynyl: C#CCN(C)C(=O)CC(C)C; C#CCN(C)C(=[OH+])CC(C)C; 219.2
chloro: CC(C)CC(=O)N(C)CCl; CC(C)CC(=[OH+])N(C)CCl; 213.0
acetamido: CC(=O)NCN(C)C(=O)CC(C)C; CC(=O)NCN(C)C(=[OH+])CC(C)C; 228.2
amino: CC(C)CC(=O)N(C)CN; CC(C)CC(=[OH+])N(C)CN; 226.3
hydroxy: CC(C)CC(=O)N(C)CO; CC(C)CC(=[OH+])N(C)CO; 216.4
carbamoyl: CC(C)CC(=O)N(C)CC(N)=O; CC(C)CC(=[OH+])N(C)CC(N)=O; 223.2